Computed conformers of C=C[C@@H](O/C=C\C(=O)O)c1ccco1 (isolated molecules, atoms numbered as in the SMILES, hydrogens last, ±0.4 kJ/mol):

conformer: shape, energy above the lowest (kJ/mol)
1: C1-C2-C3-O4 0°; C2-C3-O4-C5 -174°; C3-O4-C5-C6 175°; C5-C6-C7-O8 -1°; C6-C7-O9-H21 180°, 0.00
2: C1-C2-C3-O4 119°; C2-C3-O4-C5 -67°; C3-O4-C5-C6 172°; C5-C6-C7-O8 -180°; C6-C7-O9-H21 0°, 1.03
3: C1-C2-C3-O4 -139°; C2-C3-O4-C5 59°; C3-O4-C5-C6 174°; C5-C6-C7-O8 179°; C6-C7-O9-H21 0°, 3.07
4: C1-C2-C3-O4 8°; C2-C3-O4-C5 72°; C3-O4-C5-C6 179°; C5-C6-C7-O8 -180°; C6-C7-O9-H21 0°, 3.28
5: C1-C2-C3-O4 115°; C2-C3-O4-C5 72°; C3-O4-C5-C6 -168°; C5-C6-C7-O8 -179°; C6-C7-O9-H21 -1°, 3.57